Acidities of Nc1c[nH]nn1 (computed, isolated molecules, 298.15 K, ±1.8 kJ/mol)

ion formed	atom	deprotonation enthalpy (kJ/mol)
Nc1c[n-]nn1	N	1438.1
[NH-]c1c[nH]nn1	N	1548.7